## Proton affinities, computed (isolated molecules, 298.15 K, ±2 kJ/mol)

### C=CC=C(Br)C(=O)c1ccccc1

{"ion_formed": "C=CC=C(Br)C(=[OH+])c1ccccc1", "atom": "O", "proton_affinity_kj_per_mol": 889}

### C#CCC(CC=O)C[Si](C)(C)C

{"ion_formed": "C#CCC(CC=[OH+])C[Si](C)(C)C", "atom": "O", "proton_affinity_kj_per_mol": 831}

### CSc1cc(Cc2ccccc2)n[nH]1

{"ion_formed": "CSc1cc(Cc2ccccc2)[nH+][nH]1", "atom": "N", "proton_affinity_kj_per_mol": 946}
{"ion_formed": "C[SH+]c1cc(Cc2ccccc2)n[nH]1", "atom": "S", "proton_affinity_kj_per_mol": 808}

### CSCC(=O)CC(C)C

{"ion_formed": "CSCC(=[OH+])CC(C)C", "atom": "O", "proton_affinity_kj_per_mol": 853}
{"ion_formed": "C[SH+]CC(=O)CC(C)C", "atom": "S", "proton_affinity_kj_per_mol": 849}

### CC(C)(C)c1nc(C=O)c[nH]1

{"ion_formed": "CC(C)(C)c1[nH]cc(C=O)[nH+]1", "atom": "N", "proton_affinity_kj_per_mol": 955}
{"ion_formed": "CC(C)(C)c1nc(C=[OH+])c[nH]1", "atom": "O", "proton_affinity_kj_per_mol": 899}

### OCc1ccc2cccc(-c3ccccc3)c2c1

{"ion_formed": "[OH2+]Cc1ccc2cccc(-c3ccccc3)c2c1", "atom": "O", "proton_affinity_kj_per_mol": 817}

### CC(=O)OC1C=CC(c2ccncc2)C=C1

{"ion_formed": "CC(=O)OC1C=CC(c2cc[nH+]cc2)C=C1", "atom": "N", "proton_affinity_kj_per_mol": 966}
{"ion_formed": "CC(=[OH+])OC1C=CC(c2ccncc2)C=C1", "atom": "O", "proton_affinity_kj_per_mol": 851}